Distorted molecules, calculated positions (Å) and forces (eV/Å, ±0.009). Atoms in the order of the SMILES, hydrogens last

**C=C(C)[C@@H](C=O)CC#N**

Energy above the relaxed shape: 11.544 eV

atom x y z Fx Fy Fz
C1 -1.683 1.383 -0.427 3.829 1.127 -3.794
C2 -0.507 0.616 -0.558 -3.294 -0.088 3.397
C3 0.551 0.557 -1.591 0.963 29.459 24.583
C4 -0.302 -0.488 0.643 -3.113 -0.975 -6.595
C5 -0.744 -1.775 -0.149 6.732 -5.345 1.209
O6 0.271 -2.903 -0.234 -6.109 6.523 0.153
C7 1.038 -0.630 1.077 -1.256 -1.499 7.578
C8 1.377 0.561 1.792 2.889 11.785 5.493
N9 1.580 1.773 2.409 -1.800 -10.778 -5.419
H10 -1.794 2.234 -1.245 -0.039 -1.936 1.673
H11 -2.335 1.490 0.402 -0.264 -0.533 0.727
H12 0.578 -0.081 -1.946 2.901 -33.820 -16.840
H13 0.369 1.129 -2.276 -2.471 7.004 -7.230
H14 1.495 1.103 -1.119 -1.416 -2.069 -0.969
H15 -1.047 -0.345 1.350 -1.082 0.607 1.551
H16 -1.729 -1.932 -0.572 0.058 0.008 -0.093
H17 1.674 -1.062 0.446 2.762 -1.330 -2.515
H18 0.917 -1.458 2.094 0.709 1.863 -2.909

**C=C[C@@H](Cl)OC/C=C\c1ccc(C(F)(F)F)cc1**

Energy above the relaxed shape: 1.970 eV

atom x y z Fx Fy Fz
C1 -0.946 0.452 4.145 -0.324 4.214 4.141
C2 -1.482 -0.588 3.670 -3.719 -5.281 -4.364
C3 -0.732 -1.565 2.673 -1.757 1.653 2.868
Cl4 -0.697 -3.150 3.473 0.159 -0.734 0.175
O5 -1.349 -1.584 1.490 -1.328 0.245 -1.268
C6 -0.643 -2.293 0.476 1.196 1.727 0.106
C7 -1.297 -2.198 -0.832 -3.337 -6.153 3.512
C8 -1.152 -1.406 -1.793 1.703 3.920 -3.448
C9 -0.241 -0.258 -1.833 -0.181 1.633 0.985
C10 0.454 0.118 -2.985 -1.773 -0.997 2.002
C11 1.243 1.223 -2.996 1.747 0.385 -2.293
C12 1.431 2.031 -1.952 -1.033 -0.431 4.956
C13 2.445 3.149 -1.793 -2.697 -1.240 -1.975
F14 1.851 4.221 -1.223 1.098 -0.402 0.043
F15 3.533 2.777 -1.189 0.774 0.244 1.402
F16 2.792 3.438 -3.035 0.699 1.379 -0.926
C17 0.716 1.631 -0.752 1.517 2.838 0.018
C18 -0.153 0.619 -0.677 0.138 -2.592 -2.647
H19 0.086 0.691 4.122 0.812 0.087 -0.344
H20 -1.566 1.081 4.891 1.092 -0.809 -1.512
H21 -2.631 -0.849 3.648 2.399 0.701 0.582
H22 0.237 -1.195 2.630 2.178 0.200 -0.315
H23 0.341 -1.826 0.369 0.260 -0.208 0.303
H24 -0.559 -3.289 0.808 0.274 -1.294 0.135
H25 -2.027 -3.087 -0.983 1.003 1.663 0.113
H26 -1.699 -1.525 -2.680 -0.703 -0.452 -1.074
H27 0.306 -0.458 -3.844 0.093 -0.775 -1.262
H28 1.839 1.379 -3.867 0.128 0.310 -0.688
H29 0.846 2.223 0.150 0.087 0.176 -0.164
H30 -0.696 0.359 0.187 -0.505 -0.010 0.939

**CP(C)CC(=O)O/N=C/[N+](=O)[O-]**

Energy above the relaxed shape: 1.605 eV

atom x y z Fx Fy Fz
C1 -1.442 -2.688 0.476 -0.922 -0.438 -5.731
P2 -1.266 -1.332 -0.906 1.187 -2.368 1.025
C3 -1.716 0.112 0.026 -2.188 -1.274 4.190
C4 0.630 -1.246 -0.936 0.464 -0.284 2.233
C5 1.331 -0.978 0.486 -3.785 -0.858 -5.191
O6 1.473 -1.837 1.266 1.161 -0.942 1.900
O7 1.363 0.302 0.819 1.639 2.562 3.185
N8 1.168 1.271 -0.096 -0.692 0.599 -1.604
C9 1.405 2.461 0.311 -0.496 -3.040 -0.751
N10 1.143 3.539 -0.583 -0.857 -2.079 -2.120
O11 0.618 3.275 -1.686 0.670 0.996 1.514
O12 1.521 4.582 -0.136 0.194 2.152 -0.066
H13 -0.972 -2.481 1.315 2.177 1.308 3.992
H14 -1.003 -3.620 0.056 -0.580 0.516 0.241
H15 -2.494 -2.756 0.592 -0.930 -0.456 0.321
H16 -2.891 0.007 0.256 2.543 0.307 -0.525
H17 -1.189 0.203 1.085 -1.009 0.030 -2.219
H18 -1.582 0.925 -0.593 0.313 2.113 -0.932
H19 0.851 -0.485 -1.634 0.579 0.560 -0.873
H20 1.016 -2.224 -1.195 -0.134 -0.084 -0.489
H21 1.853 2.709 1.204 0.666 0.680 1.901

**CN(C)CC(=O)O/N=C\Cl**

Energy above the relaxed shape: 0.396 eV

atom x y z Fx Fy Fz
C1 -1.436 1.601 1.107 -1.516 1.031 -0.450
N2 -1.594 0.257 0.684 0.192 -2.087 -1.137
C3 -2.375 0.102 -0.570 -1.299 -0.784 3.092
C4 -0.366 -0.528 0.626 0.110 1.236 1.563
C5 0.690 -0.004 -0.332 -0.344 -2.477 1.248
O6 0.572 0.859 -1.102 0.048 2.077 -1.638
O7 1.784 -0.833 -0.196 0.078 0.108 0.007
N8 2.822 -0.507 -1.082 -2.762 1.830 0.103
C9 3.780 -1.249 -0.920 4.147 -1.234 -1.333
Cl10 4.012 -2.577 0.102 -0.208 -0.413 0.568
H11 -2.467 1.999 1.256 0.708 -0.063 -0.013
H12 -0.947 1.636 2.054 0.515 0.071 0.620
H13 -0.947 2.248 0.375 0.231 0.083 0.068
H14 -1.935 0.561 -1.373 1.081 1.296 -2.128
H15 -3.374 0.528 -0.364 0.426 -0.194 -0.329
H16 -2.488 -0.962 -0.772 -0.051 0.040 0.017
H17 -0.580 -1.564 0.415 -0.088 -0.290 -0.259
H18 0.105 -0.518 1.642 -0.329 -0.047 -0.674
H19 4.662 -1.051 -1.579 -0.938 -0.186 0.674